# Bond lengths and angles, computed (gas phase, atoms numbered as in the SMILES, hydrogens last)

## C[Si](C)(C)c1ccccc1C(=O)OC(F)F

| bond | length (Å) |
| --- | --- |
| C1-Si2 | 1.867 |
| Si2-C3 | 1.876 |
| Si2-C4 | 1.866 |
| Si2-C5 | 1.906 |
| C5:C6 | 1.401 |
| C6:C7 | 1.392 |
| C7:C8 | 1.387 |
| C8:C9 | 1.387 |
| C9:C10 | 1.396 |
| C10-C11 | 1.478 |
| C11=O12 | 1.203 |
| C11-O13 | 1.369 |
| O13-C14 | 1.383 |
| C14-F15 | 1.335 |
| C14-F16 | 1.341 |
| C10:C5 | 1.412 |
| C1-H17 | 1.086 |
| C1-H18 | 1.091 |
| C1-H19 | 1.092 |
| C3-H20 | 1.091 |
| C3-H21 | 1.091 |
| C3-H22 | 1.092 |
| C4-H23 | 1.091 |
| C4-H24 | 1.086 |
| C4-H25 | 1.092 |
| C6-H26 | 1.080 |
| C7-H27 | 1.081 |
| C8-H28 | 1.080 |
| C9-H29 | 1.078 |
| C14-H30 | 1.084 |

| angle | value (degrees) |
| --- | --- |
| C1-Si2-C3 | 105.6 |
| C1-Si2-C4 | 113.9 |
| C1-Si2-C5 | 112.2 |
| C3-Si2-C4 | 106.0 |
| C3-Si2-C5 | 106.3 |
| C4-Si2-C5 | 112.1 |
| Si2-C5-C6 | 116.7 |
| Si2-C5-C10 | 127.3 |
| C6-C5-C10 | 116.0 |
| C5-C6-C7 | 122.5 |
| C6-C7-C8 | 120.1 |
| C7-C8-C9 | 119.2 |
| C8-C9-C10 | 120.3 |
| C9-C10-C11 | 118.8 |

## Nc1ccc2ccc(C(=O)O)nc2c1

| bond | length (Å) |
| --- | --- |
| N1-C2 | 1.387 |
| C2:C3 | 1.422 |
| C3:C4 | 1.366 |
| C4:C5 | 1.416 |
| C5:C6 | 1.409 |
| C6:C7 | 1.371 |
| C7:C8 | 1.406 |
| C8-C9 | 1.505 |
| C9=O10 | 1.201 |
| C9-O11 | 1.334 |
| C8:N12 | 1.317 |
| N12:C13 | 1.361 |
| C13:C14 | 1.410 |
| C14:C2 | 1.377 |
| C13:C5 | 1.419 |
| N1-H15 | 1.005 |
| N1-H16 | 1.005 |
| C3-H17 | 1.082 |
| C4-H18 | 1.082 |
| C6-H19 | 1.082 |
| C7-H20 | 1.079 |
| O11-H21 | 0.974 |
| C14-H22 | 1.081 |

| angle | value (degrees) |
| --- | --- |
| N1-C2-C3 | 118.7 |
| N1-C2-C14 | 121.8 |
| C3-C2-C14 | 119.5 |
| C2-C3-C4 | 120.9 |
| C3-C4-C5 | 120.7 |
| C4-C5-C6 | 123.2 |
| C4-C5-C13 | 118.4 |
| C6-C5-C13 | 118.5 |
| C5-C6-C7 | 119.6 |
| C6-C7-C8 | 117.7 |
| C7-C8-C9 | 119.7 |
| C7-C8-N12 | 124.8 |
| C9-C8-N12 | 115.5 |
| C8-C9-O10 | 123.0 |

## Cc1ccc([C@H](N)CS(C)(=O)=O)cc1

| bond | length (Å) |
| --- | --- |
| C1-C2 | 1.503 |
| C2:C3 | 1.393 |
| C3:C4 | 1.391 |
| C4:C5 | 1.392 |
| C5-C6 | 1.511 |
| C6-N7 | 1.459 |
| C6-C8 | 1.534 |
| C8-S9 | 1.778 |
| S9-C10 | 1.765 |
| S9=O11 | 1.435 |
| S9=O12 | 1.438 |
| C5:C13 | 1.394 |
| C13:C14 | 1.389 |
| C14:C2 | 1.395 |
| C1-H15 | 1.091 |
| C1-H16 | 1.088 |
| C1-H17 | 1.089 |
| C3-H18 | 1.082 |
| C4-H19 | 1.083 |
| C6-H20 | 1.097 |
| N7-H21 | 1.013 |
| N7-H22 | 1.011 |
| C8-H23 | 1.089 |
| C8-H24 | 1.090 |
| C10-H25 | 1.086 |
| C10-H26 | 1.086 |
| C10-H27 | 1.088 |
| C13-H28 | 1.081 |
| C14-H29 | 1.083 |

| angle | value (degrees) |
| --- | --- |
| C1-C2-C3 | 121.1 |
| C1-C2-C14 | 120.8 |
| C3-C2-C14 | 118.1 |
| C2-C3-C4 | 120.9 |
| C3-C4-C5 | 120.7 |
| C4-C5-C6 | 120.2 |
| C4-C5-C13 | 118.8 |
| C6-C5-C13 | 121.0 |
| C5-C6-N7 | 110.6 |
| C5-C6-C8 | 108.8 |
| N7-C6-C8 | 108.7 |
| C6-C8-S9 | 111.0 |
| C8-S9-C10 | 103.5 |
| C8-S9-O11 | 108.0 |